# Calculated bonds broken and formed (gas phase, 298.15 K, bond dissociation enthalpies in kJ/mol, from a machine-learned potential, ±2 kJ/mol)

C=Cc1cccc(P(C)(C)=O)c1 + BrBr -> CP(C)(=O)c1cccc(Br)c1 + C=CBr; broken C-C in C=Cc1cccc(P(C)(C)=O)c1 485.8, Br-Br in BrBr 192.5; formed C-Br in CP(C)(=O)c1cccc(Br)c1 342.8, C-Br in C=CBr 333.9; ΔH 678.3 - 676.7 = 1.6 kJ/mol